# Geometry (computed, gas phase, Å, at the energy minimum)

## CC(=O)N[C@@H]1CC[C@]23CCOC[C@@H]2NC[C@@H]3[C@@H]1O, C13H22N2O3

40
CC(=O)N[C@@H]1CC[C@]23CCOC[C@@H]2NC[C@@H]3[C@@H]1O
C -0.3545 -0.4782 1.0223
H -1.9807 1.0923 2.5223
H -2.4942 -3.1111 -2.6000
C 0.7133 1.1395 -0.5425
C 1.0324 -1.4049 -0.8816
N -1.5742 1.8483 -0.1943
O -0.4875 2.2984 3.3378
H -1.0177 0.6163 -1.8091
H 1.3380 2.0363 -0.5732
C 1.2795 1.1895 2.0211
C -0.7692 2.0456 1.0012
C 1.5537 0.0138 -1.1267
H -0.2058 2.9918 0.9653
C -0.6188 1.4689 -1.2655
H 1.2377 1.6539 4.1353
H 0.1973 -2.5509 0.7159
H -1.4008 -4.1779 -3.4812
C -1.5088 -3.1843 -3.0582
H -0.6749 -0.6847 2.0421
O -0.0504 -3.9200 -1.3071
O 1.7051 0.2904 -2.5184
H 1.5326 -1.5231 1.1892
H -0.1965 -1.0640 -2.5523
C 0.2646 0.9242 0.9117
C -1.4702 2.0433 2.3402
H 0.1356 0.3603 3.6644
C 0.5486 1.3279 3.3591
H -0.4646 2.2747 -1.9834
H -2.1989 2.8478 2.4224
H -2.0746 2.6892 -0.4435
H 1.8459 -2.1101 -1.0858
H -1.4418 -2.4353 -3.8453
H 2.5310 0.0601 -0.6333
H -1.2512 -0.5236 0.4022
H 1.8149 2.1185 1.8095
C -0.4634 -2.9952 -1.9860
C 0.6246 -1.5596 0.5816
H 2.0221 0.3938 2.1090
N -0.0582 -1.7086 -1.7932
H 2.3802 -0.2934 -2.8722

Rotational constants (GHz): 0.779, 0.270, 0.259

## Nc1nc(S(=O)(=O)N[C@@H]2CC[C@@H]3CCCN[C@H]3CO2)cs1, C12H20N4O3S2

41
Nc1nc(S(=O)(=O)N[C@@H]2CC[C@@H]3CCCN[C@H]3CO2)cs1
C -0.4672 0.5571 -0.2885
H -2.0490 -0.8848 -0.1729
C 1.9257 2.7109 -1.9320
H -2.7698 1.4392 0.1294
O 0.6016 -0.2797 -0.6862
N 1.5399 0.9252 -5.2381
C 1.5506 -0.4934 0.3470
H -4.2259 -0.3570 0.9391
S 3.5656 0.9549 -0.6124
C -1.5618 -0.1537 0.4956
N 2.5446 0.7945 -3.1122
H 0.6418 1.1443 -5.6325
H -4.3449 1.1724 1.8229
C 1.7727 1.3908 -3.9676
C 2.6240 1.5511 -1.9696
C -3.6770 0.3447 1.5865
O 4.8755 0.6492 -1.0731
H 1.8086 -0.0384 -5.3538
H -4.1165 -0.8031 3.3521
C -0.1674 -2.1236 1.2803
H -1.8897 -1.9704 3.4034
H -0.8865 0.9697 -1.2087
H -0.5907 -2.5509 0.3689
H -0.0903 1.3906 0.3144
H 1.7571 -2.6217 0.4619
H 1.8519 3.4170 -1.1242
H -2.7853 0.3417 3.5254
C 1.3123 -1.8179 1.0532
H -0.2334 -2.9032 2.0420
H 1.4914 0.3345 1.0560
C -3.2470 -0.3795 2.8480
O 3.3283 1.8637 0.4615
H 1.8527 -1.7862 2.0003
N -2.4932 0.8825 0.9285
H 3.0937 -1.1951 -0.8710
H -2.7491 -2.2405 1.8969
S 1.1090 2.9135 -3.4345
C -1.0514 -0.9452 1.7067
N 2.8884 -0.4722 -0.1932
C -2.2486 -1.4741 2.4999
H -0.4908 -0.2571 2.3507

Rotational constants (GHz): 0.421, 0.166, 0.139

## Nc1nc(S(=O)(=O)N[C@@H]2CC[C@H]3CCCN[C@H]3CO2)cs1, C12H20N4O3S2

41
Nc1nc(S(=O)(=O)N[C@@H]2CC[C@H]3CCCN[C@H]3CO2)cs1
C 1.1573 1.1831 0.1975
N -3.5568 3.4635 -2.3246
H 0.1249 -3.6436 -1.5660
H -1.1735 -4.2625 0.5372
H 2.9149 -1.7484 -0.3542
C -0.4721 -1.6582 0.2597
C 2.2169 0.2663 -0.3862
C 0.9565 -3.3193 -0.9325
H 1.8308 -3.9288 0.9483
H 3.1884 0.6317 -0.0518
C 0.7793 -1.8305 -0.6174
H 2.1899 0.3574 -1.4761
H 0.2012 -2.2217 2.0925
H -4.3923 2.9052 -2.3096
O 0.8225 3.5891 1.8494
N 1.3598 2.5177 -0.3047
H -1.8408 3.4551 2.1794
C -2.8012 3.4533 -1.1780
H -1.3299 -1.9432 -0.3583
H 0.5837 -1.3123 -1.5598
N -1.5120 3.6004 -1.1643
H 1.0498 -5.2341 0.0683
S -3.5529 3.3430 0.3912
C -1.9973 3.4853 1.1160
H 1.3222 2.6135 -1.3113
H 1.8704 -3.4662 -1.5111
O -0.1619 0.7630 -0.1206
H -1.7361 -0.0226 0.8814
C -0.3115 -3.9280 1.1214
C 0.9650 -4.1772 0.3273
H -0.2034 -0.1176 1.7402
S 0.6466 3.7822 0.4468
C -0.6733 -0.2252 0.7556
H -3.0020 3.3393 -3.1558
C -1.0730 3.6205 0.1360
O 1.1096 4.9481 -0.2224
H 1.2578 1.2367 1.2851
H -0.3154 -4.4924 2.0534
H 2.0371 -1.3035 1.0847
C 2.0363 -1.2013 -0.0057
N -0.5155 -2.5179 1.4390

Rotational constants (GHz): 0.435, 0.158, 0.134

## C#CC[C@@](N)(O)CN, C5H10N2O

18
C#CC[C@@](N)(O)CN
N 0.2530 -0.2814 -2.3132
H -1.0881 1.5285 0.2916
C -1.0103 -0.4081 1.8498
H 0.7652 0.6726 2.1150
H 1.2263 -0.1423 -2.5499
H 0.7999 -1.6451 -0.7460
N -0.1990 1.5596 -0.1913
C 0.1533 -0.7848 -0.9496
C -2.1653 -0.6185 2.1250
H -0.1293 -0.9466 -2.9690
H 2.0324 1.5155 -0.0085
H -3.1769 -0.8121 2.3817
O 1.9070 0.5863 -0.2220
H 0.9947 -1.0015 1.6293
C 0.5301 0.3311 0.0200
H -0.3877 1.6470 -1.1845
H -0.8775 -1.0799 -0.7559
C 0.3722 -0.1203 1.4775

Rotational constants (GHz): 3.209, 1.416, 1.239

## C[C@@H](F)N(C)C, C4H10FN

16
C[C@@H](F)N(C)C
H -1.2439 1.5177 -0.3484
H 2.5684 0.4379 1.2204
N -0.2873 -0.3849 -0.3737
H 1.7235 1.5042 0.1059
H 2.3925 -0.0317 -0.4793
C 0.6207 -0.2438 0.7011
C -0.6850 0.8568 -1.0201
H 0.8147 -1.2368 1.1061
F 0.0364 0.4759 1.7818
H -2.0088 -1.4277 -0.9133
H 0.1838 1.3884 -1.3972
C -1.4524 -1.1779 -0.0118
C 1.9066 0.4633 0.3586
H -1.3206 0.6122 -1.8687
H -1.1287 -2.1036 0.4610
H -2.1199 -0.6499 0.6776

Rotational constants (GHz): 4.766, 2.914, 2.416

## C[Si](C)(C)[C@@H]1C[C@@H]1/C=C/Br, C8H15BrSi

25
C[Si](C)(C)[C@@H]1C[C@@H]1/C=C/Br
H 1.8262 -1.6427 -2.3677
H 0.9965 -0.3976 2.1629
H 1.7756 -2.6783 -0.9421
C -1.0166 -1.7916 0.4346
C 1.2289 0.3238 0.0668
C 1.1586 -2.1286 -1.6545
Br -2.9991 3.0755 1.8668
C 0.8055 1.4642 0.9864
H -1.6422 -0.6409 -2.5473
C -0.9763 0.0388 -2.0132
H 2.5793 0.4432 1.8465
H -1.5908 0.7895 -1.5137
H 0.5558 -2.8536 -2.2032
H 2.0750 0.5994 -0.5558
H 1.3692 2.3809 0.8749
C -1.1854 2.8513 1.4053
H -1.8190 -1.1698 0.8310
Si 0.0792 -0.8800 -0.7783
H -0.3592 0.5520 -2.7524
H -1.4858 -2.6354 -0.0751
H -1.1965 0.7720 1.5678
C 1.5562 0.2870 1.5404
H -0.4492 -2.1938 1.2752
C -0.6103 1.6540 1.3423
H -0.6758 3.7806 1.2027

Rotational constants (GHz): 1.488, 0.317, 0.290